## Isomers, computed (isolated molecules, 298.15 K)

### C12H15N3 (±1 kJ/mol)

isomer	relative enthalpy (kJ/mol)
[N-]=[N+]=N[C@H]1CCC[C@@H]1Cc1ccccc1	2
[N-]=[N+]=N[C@H]1CCC[C@H]1Cc1ccccc1	0

### C8H4BrF3N2 (±3 kJ/mol)

isomer	relative enthalpy (kJ/mol)
FC(F)(F)c1nc2ccc(Br)cc2[nH]1	9
FC(F)(F)c1ccc2nc(Br)[nH]c2c1	0

### C11H16N2 (±1 kJ/mol)

isomer	relative enthalpy (kJ/mol)
c1cc2c([nH]1)[C@H]1NCCCCC[C@H]21	11
c1cc2c([nH]1)[C@H]1NCCCCC[C@@H]21	0